## Bond lengths and angles (calculated, gas phase, atoms numbered as in the SMILES, hydrogens last)

### NCCNS(=O)(=O)c1cccc(S)c1

bond,length (Å)
N1-C2,1.463
C2-C3,1.516
C3-N4,1.458
N4-S5,1.626
S5=O6,1.425
S5=O7,1.426
S5-C8,1.769
C8:C9,1.392
C9:C10,1.389
C10:C11,1.391
C11:C12,1.394
C12-S13,1.762
C12:C14,1.396
C14:C8,1.389
N1-H15,1.011
N1-H16,1.010
C2-H17,1.089
C2-H18,1.093
C3-H19,1.087
C3-H20,1.098
N4-H21,1.015
C9-H22,1.080
C10-H23,1.081
C11-H24,1.081
S13-H25,1.336
C14-H26,1.081

angle,value (degrees)
N1-C2-C3,109.2
C2-C3-N4,108.0
C3-N4-S5,119.2
N4-S5-O6,106.4
N4-S5-O7,106.8
N4-S5-C8,105.7
O6-S5-O7,122.3
O6-S5-C8,107.5
O7-S5-C8,107.1
S5-C8-C9,119.2
S5-C8-C14,119.2
C9-C8-C14,121.6
C8-C9-C10,118.6
C9-C10-C11,120.6

### CP(C)[C@H]1CCCO1

bond,length (Å)
C1-P2,1.835
P2-C3,1.836
P2-C4,1.852
C4-C5,1.530
C5-C6,1.525
C6-C7,1.519
C7-O8,1.427
O8-C4,1.437
C1-H9,1.089
C1-H10,1.089
C1-H11,1.090
C3-H12,1.089
C3-H13,1.090
C3-H14,1.089
C4-H15,1.096
C5-H16,1.087
C5-H17,1.092
C6-H18,1.090
C6-H19,1.088
C7-H20,1.088
C7-H21,1.095

angle,value (degrees)
C1-P2-C3,98.9
C1-P2-C4,98.5
C3-P2-C4,99.6
P2-C4-C5,113.5
P2-C4-O8,113.1
C5-C4-O8,106.3
C4-C5-C6,102.3
C5-C6-C7,101.1
C6-C7-O8,105.6
C7-O8-C4,109.6

### C=C[C@H]1CC[C@H]1C(=O)OCSC

bond,length (Å)
C1=C2,1.332
C2-C3,1.490
C3-C4,1.553
C4-C5,1.544
C5-C6,1.535
C6-C7,1.496
C7=O8,1.205
C7-O9,1.348
O9-C10,1.435
C10-S11,1.787
S11-C12,1.803
C6-C3,1.570
C1-H13,1.082
C1-H14,1.081
C2-H15,1.086
C3-H16,1.088
C4-H17,1.088
C4-H18,1.088
C5-H19,1.087
C5-H20,1.088
C6-H21,1.088
C10-H22,1.085
C10-H23,1.087
C12-H24,1.085
C12-H25,1.088
C12-H26,1.087

angle,value (degrees)
C1-C2-C3,123.9
C2-C3-C4,113.1
C2-C3-C6,113.7
C4-C3-C6,87.0
C3-C4-C5,89.2
C4-C5-C6,88.6
C5-C6-C7,118.5
C5-C6-C3,88.9
C7-C6-C3,116.0
C6-C7-O8,125.4
C6-C7-O9,110.5
O8-C7-O9,124.1
C7-O9-C10,116.5
O9-C10-S11,114.4